Computed isomers (gas phase, 298.15 K, machine-learned potential, ±0.2 kcal/mol)

**C9H18N2O2**

isomer: relative enthalpy (kcal/mol)
C[C@@H]1CO[C@@H](N(C)C)C[C@@H]1C(N)=O: 2.0
C[C@@H]1CO[C@H](N(C)C)C[C@@H]1C(N)=O: 1.6
C[C@@H]1CO[C@H](N(C)C)C[C@H]1C(N)=O: 1.1
C[C@@H]1CO[C@@H](N(C)C)C[C@H]1C(N)=O: 0.0

**C3H4FNO2**

O=[N+]([O-])C/C=C/F: 0.5
O=[N+]([O-])C/C=C\F: 0.0

**C9H12F3N3O**

N#C[C@@H]1N[C@H]2CC[C@@H](CC(F)(F)F)[C@]12NO: 26.1
N#C[C@@H]1N[C@@H]2CC[C@@H](CC(F)(F)F)[C@]12NO: 1.9
N#C[C@@H]1N[C@H]2CC[C@@H](CC(F)(F)F)[C@@]12NO: 0.6
N#C[C@@H]1N[C@@H]2CC[C@H](CC(F)(F)F)[C@]12NO: 0.0

**C6H10O2**

CO[C@@H]1C[C@@H]1C(C)=O: 2.9
CO[C@@H]1C[C@H]1C(C)=O: 0.0

**C7H11NO3**

CC(=O)N[C@@H](C=O)C[C@@H]1CO1: 0.2
CC(=O)N[C@@H](C=O)C[C@H]1CO1: 0.0

**C13H21ClN4O5**

CO[C@@H]1CCO[C@](Oc2n[nH]c(Cl)n2)(O[C@@H](CN)C(C)=O)CC1: 1.0
CO[C@@H]1CCO[C@@](Oc2n[nH]c(Cl)n2)(O[C@H](CN)C(C)=O)CC1: 0.6
CO[C@@H]1CCO[C@](Oc2n[nH]c(Cl)n2)(O[C@H](CN)C(C)=O)CC1: 0.0
CO[C@@H]1CCO[C@@](Oc2n[nH]c(Cl)n2)(O[C@@H](CN)C(C)=O)CC1: 0.0

**C14H14BNO2**

Nc1ccc(-c2cccc(/C=C\B(O)O)c2)cc1: 1.5
Nc1ccc(-c2cccc(/C=C/B(O)O)c2)cc1: 0.0

**C8H14F3N**

CN(C)[C@@H]1CCC[C@@H]1C(F)(F)F: 3.2
CN(C)[C@@H]1CCC[C@H]1C(F)(F)F: 0.0